Conformers (computed, gas phase, atoms numbered as in the SMILES, hydrogens last, ±0.1 kcal/mol):

C=C(C)C(=C)/C=C\SC:

conformer: shape, energy above the lowest (kcal/mol)
- 1: C1-C2-C4-C5 171°; C2-C4-C6-C7 138°; C6-C7-S8-C9 -160°, 0.00
- 2: C1-C2-C4-C5 -64°; C2-C4-C6-C7 -23°; C6-C7-S8-C9 171°, 1.75
- 3: C1-C2-C4-C5 47°; C2-C4-C6-C7 -145°; C6-C7-S8-C9 160°, 1.86
- 4: C1-C2-C4-C5 -163°; C2-C4-C6-C7 53°; C6-C7-S8-C9 159°, 1.88
- 5: C1-C2-C4-C5 -44°; C2-C4-C6-C7 -144°; C6-C7-S8-C9 160°, 2.51

C=C(C)C(=C)/C=C\[SiH3]:

- 1: C1-C2-C4-C5 173°; C2-C4-C6-C7 129°, 0.00
- 2: C1-C2-C4-C5 158°; C2-C4-C6-C7 -48°, 1.40
- 3: C1-C2-C4-C5 76°; C2-C4-C6-C7 19°, 2.10
- 4: C1-C2-C4-C5 -46°; C2-C4-C6-C7 136°, 2.22

C=C(C)C(=C)/C=C\c1ccco1:

- 1: C1-C2-C4-C5 -175°; C2-C4-C6-C7 -115°; C6-C7-C8-C9 3°, 0.00
- 2: C1-C2-C4-C5 175°; C2-C4-C6-C7 110°; C6-C7-C8-C9 -1°, 0.02
- 3: C1-C2-C4-C5 177°; C2-C4-C6-C7 97°; C6-C7-C8-C9 -7°, 0.06
- 4: C1-C2-C4-C5 -177°; C2-C4-C6-C7 -92°; C6-C7-C8-C9 3°, 0.08
- 5: C1-C2-C4-C5 -170°; C2-C4-C6-C7 67°; C6-C7-C8-C9 -169°, 0.96